**Conformers (computed, isolated molecules, atoms numbered as in the SMILES, hydrogens last, ±0.1 kcal/mol)**

O=C(Nc1nnno1)N[C@H]1CNCC[C@H]2CCCN[C@@H]21:

| conformer | shape | ΔE (kcal/mol) |
| --- | --- | --- |
| 1 | O1-C2-N3-C4 -179°; C2-N3-C4-N5 0°; O1-C2-N9-C10 5°; C2-N9-C10-C11 82°; C14 on C15 equatorial; C10 on C20 equatorial; hydrogen bond N9-H···N5 1.98 Å | 0.00 |
| 2 | O1-C2-N3-C4 -178°; C2-N3-C4-N5 -1°; O1-C2-N9-C10 -2°; C2-N9-C10-C11 -61°; C14 on C15 equatorial; C10 on C20 equatorial; hydrogen bond N9-H···N5 1.97 Å | 0.88 |
| 3 | O1-C2-N3-C4 -179°; C2-N3-C4-N5 0°; O1-C2-N9-C10 5°; C2-N9-C10-C11 79°; hydrogen bond N9-H···N5 2.01 Å | 3.13 |
| 4 | O1-C2-N3-C4 -179°; C2-N3-C4-N5 179°; O1-C2-N9-C10 -4°; C2-N9-C10-C11 -60°; C14 on C15 equatorial; C10 on C20 equatorial | 4.26 |
| 5 | O1-C2-N3-C4 178°; C2-N3-C4-N5 0°; O1-C2-N9-C10 -8°; C2-N9-C10-C11 77°; hydrogen bond N9-H···N5 2.03 Å | 6.50 |

O=C(Nc1nnno1)N[C@H]1CNCC[C@@H]2CCCN[C@H]21:

| conformer | shape | ΔE (kcal/mol) |
| --- | --- | --- |
| 1 | O1-C2-N3-C4 -179°; C2-N3-C4-N5 -1°; O1-C2-N9-C10 0°; C2-N9-C10-C11 83°; C14 on C15 equatorial; C10 on C20 equatorial; hydrogen bond N9-H···N5 2.05 Å | 0.00 |
| 2 | O1-C2-N3-C4 -179°; C2-N3-C4-N5 -1°; O1-C2-N9-C10 0°; C2-N9-C10-C11 83°; C14 on C15 equatorial; C10 on C20 equatorial; hydrogen bond N9-H···N5 2.05 Å | 0.93 |
| 3 | O1-C2-N3-C4 179°; C2-N3-C4-N5 -1°; O1-C2-N9-C10 0°; C2-N9-C10-C11 139°; C14 on C15 equatorial; C10 on C20 equatorial; hydrogen bond N9-H···N5 1.98 Å | 1.79 |
| 4 | O1-C2-N3-C4 -3°; C2-N3-C4-N5 -177°; O1-C2-N9-C10 -2°; C2-N9-C10-C11 83°; C14 on C15 equatorial; C10 on C20 equatorial | 4.78 |

O=C(Nc1nnno1)Nc1cccc2c1CCSC2:

| conformer | shape | ΔE (kcal/mol) |
| --- | --- | --- |
| 1 | O1-C2-N3-C4 179°; C2-N3-C4-N5 0°; O1-C2-N9-C10 1°; C2-N9-C10-C11 7°; hydrogen bond N9-H···N5 1.93 Å | 0.00 |
| 2 | O1-C2-N3-C4 -180°; C2-N3-C4-N5 -1°; O1-C2-N9-C10 1°; C2-N9-C10-C11 0°; hydrogen bond N9-H···N5 1.93 Å | 1.13 |
| 3 | O1-C2-N3-C4 -174°; C2-N3-C4-N5 -4°; O1-C2-N9-C10 9°; C2-N9-C10-C11 119°; hydrogen bond N9-H···N5 1.96 Å | 1.48 |
| 4 | O1-C2-N3-C4 -176°; C2-N3-C4-N5 178°; O1-C2-N9-C10 1°; C2-N9-C10-C11 -15° | 5.18 |